Effects of one substituent (computed, isolated molecules, 298.15 K, from a machine-learned potential, ±2 kJ/mol):

Deprotonation enthalpy

substituent	molecule	product	deprotonation enthalpy (kJ/mol)
carboxy	CS(=O)(=O)C(N)C(=O)NCC(=O)O	CS(=O)(=O)[C-](N)C(=O)NCC(=O)O	1405.5
nitro	CS(=O)(=O)C(N)C(=O)NC[N+](=O)[O-]	CS(=O)(=O)[C-](N)C(=O)NC[N+](=O)[O-]	1410.8
bromo	CS(=O)(=O)C(N)C(=O)NCBr	CS(=O)(=O)[C-](N)C(=O)NCBr	1411.2
methylsulfonyl	CS(=O)(=O)CNC(=O)C(N)S(C)(=O)=O	CS(=O)(=O)CNC(=O)[C-](N)S(C)(=O)=O	1411.8
cyano	CS(=O)(=O)C(N)C(=O)NCC#N	CS(=O)(=O)[C-](N)C(=O)NCC#N	1419.0
chloro	CS(=O)(=O)C(N)C(=O)NCCl	CS(=O)(=O)[C-](N)C(=O)NCCl	1424.8
hydroxymethyl	CS(=O)(=O)C(N)C(=O)NCCO	CS(=O)(=O)[C-](N)C(=O)NCCO	1425.9
trifluoromethyl	CS(=O)(=O)C(N)C(=O)NCC(F)(F)F	CS(=O)(=O)[C-](N)C(=O)NCC(F)(F)F	1426.1
carbamoyl	CS(=O)(=O)C(N)C(=O)NCC(N)=O	CS(=O)(=O)[C-](N)C(=O)NCC(N)=O	1426.9
acetoxy	CC(=O)OCNC(=O)C(N)S(C)(=O)=O	CC(=O)OCNC(=O)[C-](N)S(C)(=O)=O	1429.8
hydroxy	CS(=O)(=O)C(N)C(=O)NCO	CS(=O)(=O)[C-](N)C(=O)NCO	1431.1
acetamido	CC(=O)NCNC(=O)C(N)S(C)(=O)=O	CC(=O)NCNC(=O)[C-](N)S(C)(=O)=O	1432.7
acetyl	CC(=O)CNC(=O)C(N)S(C)(=O)=O	CC(=O)CNC(=O)[C-](N)S(C)(=O)=O	1434.1
fluoro	CS(=O)(=O)C(N)C(=O)NCF	CS(=O)(=O)[C-](N)C(=O)NCF	1434.2
formyl	CS(=O)(=O)C(N)C(=O)NCC=O	CS(=O)(=O)[C-](N)C(=O)NCC=O	1435.9
mercapto	CS(=O)(=O)C(N)C(=O)NCS	CS(=O)(=O)[C-](N)C(=O)NCS	1439.4
methoxy	COCNC(=O)C(N)S(C)(=O)=O	COCNC(=O)[C-](N)S(C)(=O)=O	1440.9
methylthio	CSCNC(=O)C(N)S(C)(=O)=O	CSCNC(=O)[C-](N)S(C)(=O)=O	1441.8
benzyl	CS(=O)(=O)C(N)C(=O)NCCc1ccccc1	CS(=O)(=O)[C-](N)C(=O)NCCc1ccccc1	1446.4
ethynyl	C#CCNC(=O)C(N)S(C)(=O)=O	C#CCNC(=O)[C-](N)S(C)(=O)=O	1446.9
phenyl	CS(=O)(=O)C(N)C(=O)NCc1ccccc1	CS(=O)(=O)[C-](N)C(=O)NCc1ccccc1	1449.1
aminomethyl	CS(=O)(=O)C(N)C(=O)NCCN	CS(=O)(=O)[C-](N)C(=O)NCCN	1450.7
cyclopropyl	CS(=O)(=O)C(N)C(=O)NCC1CC1	CS(=O)(=O)[C-](N)C(=O)NCC1CC1	1455.1
amino	CS(=O)(=O)C(N)C(=O)NCN	CS(=O)(=O)[C-](N)C(=O)NCN	1455.6
tert-butyl	CC(C)(C)CNC(=O)C(N)S(C)(=O)=O	CC(C)(C)CNC(=O)[C-](N)S(C)(=O)=O	1455.6
isopropyl	CC(C)CNC(=O)C(N)S(C)(=O)=O	CC(C)CNC(=O)[C-](N)S(C)(=O)=O	1456.1
methoxycarbonyl	COC(=O)CNC(=O)C(N)S(C)(=O)=O	COC(=O)CNC(=O)[C-](N)S(C)(=O)=O	1456.1
ethyl	CCCNC(=O)C(N)S(C)(=O)=O	CCCNC(=O)[C-](N)S(C)(=O)=O	1457.9
H	CNC(=O)C(N)S(C)(=O)=O	CNC(=O)[C-](N)S(C)(=O)=O	1459.8
dimethylamino	CN(C)CNC(=O)C(N)S(C)(=O)=O	CN(C)CNC(=O)[C-](N)S(C)(=O)=O	1460.4
methyl	CCNC(=O)C(N)S(C)(=O)=O	CCNC(=O)[C-](N)S(C)(=O)=O	1460.9
vinyl	C=CCNC(=O)C(N)S(C)(=O)=O	C=CCNC(=O)[C-](N)S(C)(=O)=O	1464.0

Proton affinity

substituent	molecule	product	proton affinity (kJ/mol)
nitro	N#Cc1cc([N+](=O)[O-])on1	N#Cc1cc([N+](=O)[O-])o[nH+]1	725.2
cyano	N#Cc1cc(C#N)on1	N#Cc1cc(C#N)o[nH+]1	733.4
trifluoromethyl	N#Cc1cc(C(F)(F)F)on1	N#Cc1cc(C(F)(F)F)o[nH+]1	747.4
methylsulfonyl	CS(=O)(=O)c1cc(C#N)no1	CS(=O)(=O)c1cc(C#N)[nH+]o1	760.1
formyl	N#Cc1cc(C=O)on1	N#Cc1cc(C=O)o[nH+]1	760.6
fluoro	N#Cc1cc(F)on1	N#Cc1cc(F)o[nH+]1	762.7
carboxy	N#Cc1cc(C(=O)O)on1	N#Cc1cc(C(=O)O)o[nH+]1	769.3
carbamoyl	N#Cc1cc(C(N)=O)on1	N#Cc1cc(C(N)=O)o[nH+]1	773.8
chloro	N#Cc1cc(Cl)on1	N#Cc1cc(Cl)o[nH+]1	775.9
acetyl	CC(=O)c1cc(C#N)no1	CC(=O)c1cc(C#N)[nH+]o1	776.0
bromo	N#Cc1cc(Br)on1	N#Cc1cc(Br)o[nH+]1	780.8
H	N#Cc1ccon1	N#Cc1cco[nH+]1	782.4
methoxycarbonyl	COC(=O)c1cc(C#N)no1	COC(=O)c1cc(C#N)[nH+]o1	782.8
ethynyl	C#Cc1cc(C#N)no1	C#Cc1cc(C#N)[nH+]o1	791.4
hydroxy	N#Cc1cc(O)on1	N#Cc1cc(O)o[nH+]1	799.8
mercapto	N#Cc1cc(S)on1	N#Cc1cc(S)o[nH+]1	801.6
hydroxymethyl	N#Cc1cc(CO)on1	N#Cc1cc(CO)o[nH+]1	809.2
methyl	Cc1cc(C#N)no1	Cc1cc(C#N)[nH+]o1	809.6
vinyl	C=Cc1cc(C#N)no1	C=Cc1cc(C#N)[nH+]o1	810.8
acetoxy	CC(=O)Oc1cc(C#N)no1	CC(=O)Oc1cc(C#N)[nH+]o1	814.2
ethyl	CCc1cc(C#N)no1	CCc1cc(C#N)[nH+]o1	815.4
aminomethyl	N#Cc1cc(CN)on1	N#Cc1cc(CN)o[nH+]1	819.8
isopropyl	CC(C)c1cc(C#N)no1	CC(C)c1cc(C#N)[nH+]o1	820.2
methylthio	CSc1cc(C#N)no1	CSc1cc(C#N)[nH+]o1	822.5
methoxy	COc1cc(C#N)no1	COc1cc(C#N)[nH+]o1	822.8
benzyl	N#Cc1cc(Cc2ccccc2)on1	N#Cc1cc(Cc2ccccc2)o[nH+]1	824.1
tert-butyl	CC(C)(C)c1cc(C#N)no1	CC(C)(C)c1cc(C#N)[nH+]o1	824.2
acetamido	CC(=O)Nc1cc(C#N)no1	CC(=O)Nc1cc(C#N)[nH+]o1	827.1
cyclopropyl	N#Cc1cc(C2CC2)on1	N#Cc1cc(C2CC2)o[nH+]1	829.3
phenyl	N#Cc1cc(-c2ccccc2)on1	N#Cc1cc(-c2ccccc2)o[nH+]1	829.3
amino	N#Cc1cc(N)on1	N#Cc1cc(N)o[nH+]1	839.8
dimethylamino	CN(C)c1cc(C#N)no1	CN(C)c1cc(C#N)[nH+]o1	872.4